Computed bond dissociation enthalpy by substituent (gas phase, 298.15 K, ±0.5 kcal/mol):

| substituent | molecule | product | bond dissociation enthalpy (kcal/mol) |
| --- | --- | --- | --- |
| trifluoromethoxy | CBOC(F)(F)F | C[B]OC(F)(F)F + [H] | 106.6 |
| 2-hydroxyethyl | CBCCO | C[B]CCO + [H] | 103.6 |
| benzyl | CBCc1ccccc1 | C[B]Cc1ccccc1 + [H] | 103.5 |
| difluoromethyl | CBC(F)F | C[B]C(F)F + [H] | 105.2 |
| carboxymethyl | CBCC(=O)O | C[B]CC(=O)O + [H] | 104.2 |
| cyanomethyl | CBCC#N | C[B]CC#N + [H] | 104.9 |
| 2-thienyl | CBc1cccs1 | C[B]c1cccs1 + [H] | 104.5 |
| silyl | CB[SiH3] | C[B][SiH3] + [H] | 99.7 |
| 2-oxopropyl | CBCC(C)=O | C[B]CC(C)=O + [H] | 103.6 |
| aminomethyl | CBCN | C[B]CN + [H] | 104.1 |
| methoxycarbonyl | CBC(=O)OC | C[B]C(=O)OC + [H] | 102.1 |
| mercapto | CBS | C[B]S + [H] | 103.6 |
| fluoromethyl | CBCF | C[B]CF + [H] | 104.2 |
| hydroxy | CBO | C[B]O + [H] | 104.1 |
| isopropyl | CBC(C)C | C[B]C(C)C + [H] | 103.7 |
| acetoxy | CBOC(C)=O | C[B]OC(C)=O + [H] | 106.1 |
| cyclobutyl | CBC1CCC1 | C[B]C1CCC1 + [H] | 103.5 |
| allyl | C=CCBC | C=CC[B]C + [H] | 104.1 |
| dimethylphosphino | CBP(C)C | C[B]P(C)C + [H] | 101.3 |
| methyl | CBC | C[B]C + [H] | 103.8 |

| substituent | molecule | product | bond dissociation enthalpy (kcal/mol) |
| --- | --- | --- | --- |
| H | CC(C)OC(=O)CC=O | [CH3] + C[CH]OC(=O)CC=O | 90.2 |
| phenoxy | CC(COc1ccccc1)OC(=O)CC=O | [CH3] + O=CCC(=O)O[CH]COc1ccccc1 | 91.4 |
| cyclobutyl | CC(CC1CCC1)OC(=O)CC=O | [CH3] + O=CCC(=O)O[CH]CC1CCC1 | 90.4 |
| allyl | C=CCCC(C)OC(=O)CC=O | C=CCC[CH]OC(=O)CC=O + [CH3] | 91.0 |
| dimethylamino | CC(CN(C)C)OC(=O)CC=O | [CH3] + CN(C)C[CH]OC(=O)CC=O | 91.6 |
| silyl | CC(C[SiH3])OC(=O)CC=O | [CH3] + O=CCC(=O)O[CH]C[SiH3] | 88.9 |
| ethynyl | C#CCC(C)OC(=O)CC=O | C#CC[CH]OC(=O)CC=O + [CH3] | 92.3 |
| chloromethyl | CC(CCCl)OC(=O)CC=O | [CH3] + O=CCC(=O)O[CH]CCCl | 91.1 |

| substituent | molecule | product | bond dissociation enthalpy (kcal/mol) |
| --- | --- | --- | --- |
| 2-hydroxyethyl | Nc1cccc(CCO)c1 | Nc1[c]ccc(CCO)c1 + [H] | 113.5 |
| nitro | Nc1cccc([N+](=O)[O-])c1 | Nc1[c]ccc([N+](=O)[O-])c1 + [H] | 113.8 |
| chloro | Nc1cccc(Cl)c1 | Nc1[c]ccc(Cl)c1 + [H] | 113.9 |
| aminomethyl | NCc1cccc(N)c1 | NCc1cc[c]c(N)c1 + [H] | 113.3 |
| fluoro | Nc1cccc(F)c1 | Nc1[c]ccc(F)c1 + [H] | 114.2 |
| methoxy | COc1cccc(N)c1 | COc1cc[c]c(N)c1 + [H] | 114.2 |
| acetyl | CC(=O)c1cccc(N)c1 | CC(=O)c1cc[c]c(N)c1 + [H] | 113.3 |
| trifluoromethyl | Nc1cccc(C(F)(F)F)c1 | Nc1[c]ccc(C(F)(F)F)c1 + [H] | 113.6 |
| 4-cyanophenyl | N#Cc1ccc(-c2cccc(N)c2)cc1 | N#Cc1ccc(-c2cc[c]c(N)c2)cc1 + [H] | 113.6 |
| methylthio | CSc1cccc(N)c1 | CSc1cc[c]c(N)c1 + [H] | 113.5 |
| hydroxy | Nc1cccc(O)c1 | Nc1[c]ccc(O)c1 + [H] | 114.3 |
| methoxycarbonyl | COC(=O)c1cccc(N)c1 | COC(=O)c1cc[c]c(N)c1 + [H] | 113.3 |
| dimethylamino | CN(C)c1cccc(N)c1 | CN(C)c1cc[c]c(N)c1 + [H] | 114.3 |
| H | Nc1ccccc1 (aniline) | Nc1[c]cccc1 + [H] | 113.2 |
| amino | Nc1cccc(N)c1 | Nc1[c]ccc(N)c1 + [H] | 114.2 |
| ethynyl | C#Cc1cccc(N)c1 | C#Cc1cc[c]c(N)c1 + [H] | 113.5 |
| chloromethyl | Nc1cccc(CCl)c1 | Nc1[c]ccc(CCl)c1 + [H] | 113.5 |
| mercapto | Nc1cccc(S)c1 | Nc1[c]ccc(S)c1 + [H] | 113.9 |
| ethyl | CCc1cccc(N)c1 | CCc1cc[c]c(N)c1 + [H] | 113.4 |
| bromo | Nc1cccc(Br)c1 | Nc1[c]ccc(Br)c1 + [H] | 113.8 |